**Calculated deprotonation enthalpies (gas phase, 298.15 K, from a machine-learned potential, ±2 kJ/mol)**

NNCC(Cc1ccccn1)(c1nnn[nH]1)C1CCCCO1:

ion formed: atom, deprotonation enthalpy (kJ/mol)
NNCC(Cc1ccccn1)(c1nnn[n-]1)C1CCCCO1: N, 1388

NNCC1(S(N)(=O)=O)C(F)C1(Cl)C(F)(F)F:

[NH-]S(=O)(=O)C1(CNN)C(F)C1(Cl)C(F)(F)F: N, 1390

NNCOc1nc(NN)nn1CCCC12CCCC1CCO2:

N[N-]c1nc(OCNN)n(CCCC23CCCC2CCO3)n1: N, 1524
[NH-]Nc1nc(OCNN)n(CCCC23CCCC2CCO3)n1: N, 1616

NNCc1[nH]c(C(N)=O)cc1CCCc1onnc1C(Cl)CCBr:

NNCc1[n-]c(C(N)=O)cc1CCCc1onnc1C(Cl)CCBr: N, 1395
[NH-]C(=O)c1cc(CCCc2onnc2C(Cl)CCBr)c(CNN)[nH]1: N, 1439
N[N-]Cc1[nH]c(C(N)=O)cc1CCCc1onnc1C(Cl)CCBr: N, 1518

NNCc1cnno1:

N[N-]Cc1cnno1: N, 1570
[NH-]NCc1cnno1: N, 1585

NNCc1nnc[nH]1:

NNCc1nnc[n-]1: N, 1400
N[N-]Cc1nnc[nH]1: N, 1563

NNCn1ncnc1F:

[NH-]NCn1ncnc1F: N, 1594

NNc1c2c(nc3cnc(C#Cn4cnnn4)cc13)NCC2:

N[N-]c1c2c(nc3cnc(C#Cn4cnnn4)cc13)NCC2: N, 1395
NNc1c2c(nc3cnc(C#Cn4cnnn4)cc13)[N-]CC2: N, 1426
[NH-]Nc1c2c(nc3cnc(C#Cn4cnnn4)cc13)NCC2: N, 1486

NNc1c[nH]c(Br)c1:

NNc1c[n-]c(Br)c1: N, 1436
N[N-]c1c[nH]c(Br)c1: N, 1545
[NH-]Nc1c[nH]c(Br)c1: N, 1616

NNc1c[nH]cn1:

NNc1c[n-]cn1: N, 1454
N[N-]c1c[nH]cn1: N, 1569
[NH-]Nc1c[nH]cn1: N, 1626

NNc1c[nH]nc1S(N)(=O)=O:

NNc1c[n-]nc1S(N)(=O)=O: N, 1392
[NH-]S(=O)(=O)c1n[nH]cc1NN: N, 1435
N[N-]c1c[nH]nc1S(N)(=O)=O: N, 1492